Loss of carbon dioxide by substituent, computed (isolated molecules, 298.15 K, ±0.6 kcal/mol)

{"substituent": "methoxycarbonyl", "molecule": "COC(=O)CC(=O)C(=O)O", "product": "COC(=O)CC=O + O=C=O", "reaction_enthalpy_kcal_per_mol": -6.5}
{"substituent": "acetoxy", "molecule": "CC(=O)OCC(=O)C(=O)O", "product": "CC(=O)OCC=O + O=C=O", "reaction_enthalpy_kcal_per_mol": -6.9}
{"substituent": "4-nitrophenyl", "molecule": "O=C(O)C(=O)Cc1ccc([N+](=O)[O-])cc1", "product": "O=CCc1ccc([N+](=O)[O-])cc1 + O=C=O", "reaction_enthalpy_kcal_per_mol": -6.3}
{"substituent": "mercapto", "molecule": "O=C(O)C(=O)CS", "product": "O=CCS + O=C=O", "reaction_enthalpy_kcal_per_mol": -6.9}
{"substituent": "2-oxopropyl", "molecule": "CC(=O)CCC(=O)C(=O)O", "product": "CC(=O)CCC=O + O=C=O", "reaction_enthalpy_kcal_per_mol": -6.4}
{"substituent": "tert-butyl", "molecule": "CC(C)(C)CC(=O)C(=O)O", "product": "CC(C)(C)CC=O + O=C=O", "reaction_enthalpy_kcal_per_mol": -6.0}
{"substituent": "propynyl", "molecule": "CC#CCC(=O)C(=O)O", "product": "CC#CCC=O + O=C=O", "reaction_enthalpy_kcal_per_mol": -7.2}
{"substituent": "acetamido", "molecule": "CC(=O)NCC(=O)C(=O)O", "product": "CC(=O)NCC=O + O=C=O", "reaction_enthalpy_kcal_per_mol": -8.4}
{"substituent": "oxiranyl", "molecule": "O=C(O)C(=O)CC1CO1", "product": "O=CCC1CO1 + O=C=O", "reaction_enthalpy_kcal_per_mol": -6.7}
{"substituent": "ethyl", "molecule": "CCCC(=O)C(=O)O", "product": "CCCC=O + O=C=O", "reaction_enthalpy_kcal_per_mol": -6.1}
{"substituent": "trimethylsilyl", "molecule": "C[Si](C)(C)CC(=O)C(=O)O", "product": "C[Si](C)(C)CC=O + O=C=O", "reaction_enthalpy_kcal_per_mol": -4.3}
{"substituent": "cyclobutyl", "molecule": "O=C(O)C(=O)CC1CCC1", "product": "O=CCC1CCC1 + O=C=O", "reaction_enthalpy_kcal_per_mol": -6.0}